## Computed conformers (gas phase, atoms numbered as in the SMILES, hydrogens last, machine-learned potential, ±0.004 eV)

### CC(C)C(=O)c1cnccn1

conformer: shape | energy above the lowest (eV)
1: C1-C2-C4-O5 -20°; C2-C4-C6-C7 173° | 0.000
2: C1-C2-C4-O5 117°; C2-C4-C6-C7 -180° | 0.096
3: C1-C2-C4-O5 -10°; C2-C4-C6-C7 -25° | 0.220

### CC(C)C(=O)n1cnnn1

1: C1-C2-C4-O5 -101°; C2-C4-N6-C7 -176° | 0.000
2: C1-C2-C4-O5 116°; C2-C4-N6-C7 180° | 0.081
3: C1-C2-C4-O5 -102°; C2-C4-N6-C7 5° | 0.236

### CC(C)C(=O)n1nc(C(F)F)nc1O

1: C1-C2-C4-O5 -23°; C2-C4-N6-N7 -3°; N7-C8-C9-F10 122°; N12-C13-O14-H23 -179°; hydrogen bond O14-H···O5 1.80 Å | 0.000
2: C1-C2-C4-O5 -101°; C2-C4-N6-N7 2°; N7-C8-C9-F10 -21°; N12-C13-O14-H23 -180°; hydrogen bond O14-H···O5 1.80 Å | 0.015
3: C1-C2-C4-O5 116°; C2-C4-N6-N7 0°; N7-C8-C9-F10 -121°; N12-C13-O14-H23 180°; hydrogen bond O14-H···O5 1.77 Å | 0.080
4: C1-C2-C4-O5 117°; C2-C4-N6-N7 0°; N7-C8-C9-F10 -61°; N12-C13-O14-H23 -180°; hydrogen bond O14-H···O5 1.77 Å | 0.095
5: C1-C2-C4-O5 -21°; C2-C4-N6-N7 -5°; N7-C8-C9-F10 -119°; N12-C13-O14-H23 0° | 0.215

### CC(C)C(=O)n1nnc(Br)n1

1: C1-C2-C4-O5 100°; C2-C4-N6-N7 -6° | 0.000
2: C1-C2-C4-O5 21°; C2-C4-N6-N7 -175° | 0.017
3: C1-C2-C4-O5 -116°; C2-C4-N6-N7 0° | 0.094
4: C1-C2-C4-O5 116°; C2-C4-N6-N7 180° | 0.109

### CC(C)[C@@H](C#Cc1nnn[nH]1)[P@@](C)O/N=C/c1cnon1

1: C1-C2-C4-C5 65°; C2-C4-P12-C13 -176°; C4-P12-O14-N15 -62°; P12-O14-N15-C16 175°; N15-C16-C17-C18 -165°; hydrogen bond N11-H···N21 2.00 Å | 0.000
2: C1-C2-C4-C5 -59°; C2-C4-P12-C13 72°; C4-P12-O14-N15 96°; P12-O14-N15-C16 177°; N15-C16-C17-C18 -11° | 0.048
3: C1-C2-C4-C5 179°; C2-C4-P12-C13 -173°; C4-P12-O14-N15 91°; P12-O14-N15-C16 -176°; N15-C16-C17-C18 2° | 0.086
4: C1-C2-C4-C5 177°; C2-C4-P12-C13 -175°; C4-P12-O14-N15 91°; P12-O14-N15-C16 -177°; N15-C16-C17-C18 2° | 0.086
5: C1-C2-C4-C5 -59°; C2-C4-P12-C13 74°; C4-P12-O14-N15 -50°; P12-O14-N15-C16 179°; N15-C16-C17-C18 -1° | 0.094

### CC(C)[C@@H](C#Cc1nnn[nH]1)[P@](C)O/N=C\c1cnon1

1: C1-C2-C4-C5 -63°; C2-C4-P12-C13 -90°; C4-P12-O14-N15 -170°; P12-O14-N15-C16 -161°; N15-C16-C17-C18 -9°; hydrogen bond N11-H···N19 2.13 Å | 0.000
2: C1-C2-C4-C5 69°; C2-C4-P12-C13 165°; C4-P12-O14-N15 50°; P12-O14-N15-C16 -180°; N15-C16-C17-C18 -1° | 0.038
3: C1-C2-C4-C5 64°; C2-C4-P12-C13 29°; C4-P12-O14-N15 -179°; P12-O14-N15-C16 157°; N15-C16-C17-C18 4°; hydrogen bond N11-H···N19 2.12 Å | 0.109
4: C1-C2-C4-C5 166°; C2-C4-P12-C13 -90°; C4-P12-O14-N15 -84°; P12-O14-N15-C16 157°; N15-C16-C17-C18 4° | 0.111
5: C1-C2-C4-C5 -69°; C2-C4-P12-C13 -108°; C4-P12-O14-N15 53°; P12-O14-N15-C16 178°; N15-C16-C17-C18 0° | 0.144